A distorted molecule: computed positions (Å) and forces (eV/Å, ±0.009); atoms in the order of the SMILES, hydrogens last

## CC(=O)c1ccc(Oc2ccccc2)[nH]1

Energy above the relaxed shape: 7.380 eV

{"atoms": ["C", "C", "O", "C", "C", "C", "C", "O", "C", "C", "C", "C", "C", "C", "N", "H", "H", "H", "H", "H", "H", "H", "H", "H", "H", "H"],
 "positions": [[2.6, -2.899, 3.3], [2.389, -2.355, 1.708], [3.317, -3.05, 0.907], [1.463, -1.24, 1.313], [0.789, -0.46, 2.123], [0.053, 0.423, 1.058], [0.481, -0.142, -0.205], [0.384, 0.215, -1.452], [-0.863, 0.937, -1.838], [-0.514, 2.21, -2.462], [-1.649, 2.952, -2.781], [-2.844, 2.687, -2.283], [-3.108, 1.461, -1.744], [-2.04, 0.587, -1.252], [1.504, -1.136, -0.144], [1.55, -3.387, 3.58], [3.567, -3.661, 3.449], [2.525, -2.043, 3.898], [0.552, -0.639, 3.124], [-0.676, 0.986, 1.235], [0.535, 2.679, -2.559], [-1.448, 3.914, -3.264], [-3.892, 3.208, -2.548], [-4.14, 1.096, -1.354], [-2.185, -0.337, -0.747], [2.133, -1.617, -0.472]],
 "forces": [[-1.785, -2.126, -2.602], [5.786, -4.634, 0.175], [-5.581, 4.38, 2.971], [5.894, -5.936, -1.849], [-3.179, 3.003, -4.139], [7.599, -7.736, -1.449], [2.243, -0.109, 0.742], [-3.156, 1.865, -2.604], [5.207, 1.429, 1.395], [-0.8, -1.286, 0.512], [4.259, 2.901, -0.941], [-6.865, -0.674, -0.968], [-0.843, -3.236, 4.075], [-1.652, 1.914, -3.152], [-11.978, 8.713, 11.782], [2.308, 0.285, -0.672], [-2.885, 2.422, -0.623], [0.851, 1.29, 1.181], [-0.031, 0.155, 1.238], [-5.765, 4.739, 1.06], [-1.83, -1.55, -0.082], [-0.291, -0.263, 0.091], [2.967, -0.42, 0.432], [1.637, 1.215, -1.062], [-0.176, -0.387, 0.331], [8.067, -5.953, -5.843]]}